Geometry, calculated (isolated molecules, Å, at the energy minimum):

31
C11H14N4O2
N -0.70 2.46 1.92
H -0.03 -3.05 -2.64
H -1.46 5.72 2.09
C 0.21 -2.42 1.22
C -0.34 3.63 -0.13
O 0.18 -1.28 1.68
H 1.94 -1.59 -2.87
C -0.21 -1.99 -2.49
O 0.49 1.66 -2.03
C -1.10 3.62 2.43
H 0.01 -3.60 -0.44
H -1.24 -1.10 -0.71
H 0.89 -0.27 -3.41
N -0.00 -2.65 -0.09
C -1.13 4.78 1.67
C 0.47 0.89 -1.09
H -0.03 3.62 -1.16
H -1.09 -1.70 -3.07
N -0.75 4.79 0.39
H 0.58 -4.54 1.52
H 1.41 -3.44 2.64
C -0.31 -1.57 -1.01
C 0.49 -3.61 2.09
C 0.87 -0.57 -1.23
C 1.01 -1.06 -2.68
H 1.71 -0.77 -0.57
H -1.42 3.62 3.46
H -0.32 -3.71 2.81
H 0.08 0.46 0.87
N 0.11 1.22 0.18
C -0.32 2.46 0.65

Structure: CC(=O)N[C@@H]1CC[C@H]1C(=O)Nc1cnccn1